Calculated positions (Å), relaxed molecules. Atoms in no particular order

atom  x (Å)   y (Å)   z (Å)
H1    2.495   2.291   -2.500
H2    -2.160  -0.764  -0.965
C3    -1.062  -0.647  2.108
C4    -1.633  -0.649  -0.037
N5    -0.855  -0.841  4.668
C6    -0.933  -0.747  3.516
C7    2.353   1.218   -2.604
H8    -3.031  -1.392  1.562
H9    2.018   1.012   -3.618
O10   -0.006  -0.143  1.418
C11   0.574   0.328   -0.831
C12   -2.084  -0.974  1.269
C13   1.379   0.731   -1.637
H14   3.315   0.728   -2.454
C15   -0.369  -0.149  0.103

Bonds of each atom but hydrogen, with their lengths:
C3: C6 1.417, O10 1.358, C12 1.362
C4: H2 1.073, C12 1.419, C15 1.366
N5: C6 1.158
C6: C3 1.417, N5 1.158
C7: H1 1.087, H9 1.088, C13 1.456, H14 1.090
O10: C3 1.358, C15 1.364
C11: C13 1.208, C15 1.410
C12: C3 1.362, C4 1.419, H8 1.076
C13: C7 1.456, C11 1.208
C15: C4 1.366, O10 1.364, C11 1.410

Triple bonds: N5#C6, C11#C13
Aromatic bonds: C3:O10, C3:C12, C4:C12, C4:C15, O10:C15

SMILES: CC#Cc1ccc(C#N)o1

Atoms in the order of the SMILES: C7, C13, C11, C15, C4, C12, C3, C6, N5, O10


atom  x (Å)   y (Å)   z (Å)
H1    -2.343  -0.983  0.743
C2    -0.688  -1.476  -2.009
O3    1.150   2.309   -0.125
H4    -2.496  -0.103  -0.820
O5    -1.280  -1.761  -0.748
H6    -0.346  -2.423  -2.411
H7    -1.425  -1.036  -2.685
C8    -1.823  -0.641  -0.151
H9    0.153   -0.792  -1.901
C10   1.626   1.754   0.833
H11   1.690   0.175   2.343
O12   2.769   2.191   1.422
O13   -0.834  0.318   0.197
C14   -0.007  -0.081  1.174
C15   1.117   0.564   1.516
H16   -0.302  -0.981  1.704
H17   3.038   2.967   0.917

Bonds of each atom but hydrogen, with their lengths:
C2: O5 1.422, H6 1.084, H7 1.093, H9 1.089
O3: C10 1.205
O5: C2 1.422, C8 1.380
C8: H1 1.089, H4 1.091, O5 1.380, O13 1.421
C10: O3 1.205, O12 1.358, C15 1.463
O12: C10 1.358, H17 0.964
O13: C8 1.421, C14 1.341
C14: O13 1.341, C15 1.340, H16 1.085
C15: C10 1.463, H11 1.079, C14 1.340

Double bonds: O3=C10, C14=C15

C14=C15 Z: O13 and C10 on the same side

SMILES: COCO/C=C\C(=O)O

Atoms in the order of the SMILES: C2, O5, C8, O13, C14, C15, C10, O3, O12